A relaxed molecule, computed positions (nm). Atoms in no particular order

Positions:
C1 -0.1356 0.0115 -0.0264
H2 0.1730 0.1485 -0.0370
C3 0.2866 -0.1153 -0.1121
C4 0.0573 -0.0538 -0.1744
H5 0.4340 -0.1761 0.0277
H6 0.3200 -0.3063 -0.0125
N7 0.1550 -0.1478 -0.1224
H8 -0.5269 0.0380 0.1834
H9 0.4444 -0.2560 -0.1284
C10 -0.1160 0.1896 0.1364
H11 0.1096 0.0084 -0.2467
H12 0.1225 -0.2316 -0.0778
O13 -0.3746 0.1436 0.2110
C14 0.3754 -0.2212 -0.0518
O15 -0.4020 -0.0244 0.0662
H16 -0.0203 -0.1097 -0.2263
C17 -0.3311 0.0615 0.1134
H18 -0.1968 -0.0648 -0.0726
O19 0.3306 -0.0084 -0.1509
H20 -0.1595 0.2501 0.2145
H21 0.0743 0.2877 0.1426
C22 -0.1912 0.0898 0.0748
C23 0.0709 0.1325 -0.0051
C24 0.0153 0.2103 0.0957
C25 -0.0044 0.0321 -0.0669
O26 -0.5102 0.1120 0.2457

Bonds of each atom but hydrogen, with their lengths:
C1: H18 0.1082, C22 0.1395, C25 0.1388
C3: N7 0.1359, C14 0.1508, O19 0.1219
C4: N7 0.1452, H11 0.1088, H16 0.1088, C25 0.1508
N7: C3 0.1359, C4 0.1452, H12 0.1003
C10: H20 0.1079, C22 0.1393, C24 0.1390
O13: C17 0.1348, O26 0.1435
C14: C3 0.1508, H5 0.1086, H6 0.1089, H9 0.1088
O15: C17 0.1210
C17: O13 0.1348, O15 0.1210, C22 0.1479
O19: C3 0.1219
C22: C1 0.1395, C10 0.1393, C17 0.1479
C23: H2 0.1082, C24 0.1389, C25 0.1399
C24: C10 0.1390, H21 0.1080, C23 0.1389
C25: C1 0.1388, C4 0.1508, C23 0.1399
O26: H8 0.0982, O13 0.1435

Double bonds: C3=O19, O15=C17
Aromatic bonds: C1:C22, C1:C25, C10:C22, C10:C24, C23:C24, C23:C25

SMILES: CC(=O)NCc1cccc(C(=O)OO)c1

Atoms in the order of the SMILES: C14, C3, O19, N7, C4, C25, C23, C24, C10, C22, C17, O15, O13, O26, C1